**Electron affinities of radicals, computed (gas phase, 298.15 K, machine-learned potential, ±1.9 kJ/mol)**

radical: anion, electron affinity (kJ/mol)
- CN(CC[NH])[N+](=O)[O-]: CN(CC[NH-])[N+](=O)[O-], 138
- CN(CC[O])[N+](=O)[O-]: CN(CC[O-])[N+](=O)[O-], 251